Electron affinities of radicals, computed (gas phase, 298.15 K, ±0.5 kcal/mol)

radical: anion; electron affinity (kcal/mol)
[C]#CCC1CN1C#C: [C-]#CCC1CN1C#C; 73.8
[C]#CN1CC1CC#C: [C-]#CN1CC1CC#C; 61.3
CC(C)c1cc(C([O])=O)nc(O)n1: CC(C)c1cc(C(=O)[O-])nc(O)n1; 90.5
CC(C)c1cc(C(=O)O)nc([O])n1: CC(C)c1cc(C(=O)O)nc([O-])n1; 90.3
CC(C)(C)NC(OC(F)CC[O])n1nnc(C(=O)O)n1: CC(C)(C)NC(OC(F)CC[O-])n1nnc(C(=O)O)n1; 61.0
CC(C)(C)NC(OC(F)CCO)n1nnc(C([O])=O)n1: CC(C)(C)NC(OC(F)CCO)n1nnc(C(=O)[O-])n1; 93.0
CC[C](O)C(=O)CO: CC[C-](O)C(=O)CO; 38.6
CCC([O])C(=O)CO: CCC([O-])C(=O)CO; 68.3
CCC(O)C(=O)[CH]O: CCC(O)C(=O)[CH-]O; 42.4
CCC(O)C(=O)C[O]: CCC(O)C(=O)C[O-]; 61.3
C=CC1=CC(OC(F)(F)F)=N[N]1: C=Cc1cc(OC(F)(F)F)n[n-]1; 73.7
[CH2]S(=O)(=O)CC=Cc1cccc(CO)c1: [CH2-]S(=O)(=O)CC=Cc1cccc(CO)c1; 60.2
CS(=O)(=O)[CH]C=Cc1cccc(CO)c1: CS(=O)(=O)[CH-]C=Cc1cccc(CO)c1; 53.6
CS(=O)(=O)CC=Cc1cccc(C[O])c1: CS(=O)(=O)CC=Cc1cccc(C[O-])c1; 57.0
CN(C)C1CC([S])CO1: CN(C)C1CC([S-])CO1; 52.7